**Electron affinities of radicals, computed (isolated molecules, 298.15 K, machine-learned potential, ±0.5 kcal/mol)**

radical: anion | electron affinity (kcal/mol)
N[C](N)C(=O)NCS: N[C-](N)C(=O)NCS | 24.1
C#CCC([NH])[SiH3]: C#CCC([NH-])[SiH3] | 28.7
O=C([CH]O)OCO: O=C([CH-]O)OCO | 37.2
[NH]C(N)C(=O)NCS: [NH-]C(N)C(=O)NCS | 39.4
CC(C)C(C)[O]: CC(C)C(C)[O-] | 45.4
COC(=O)[CH]SCCl: COC(=O)[CH-]SCCl | 49.9
NC(N)C(=O)NC[S]: NC(N)C(=O)NC[S-] | 57.0
[S]c1cccc(S)c1: [S-]c1cccc(S)c1 | 58.8
[C]#CCC(N)[SiH3]: [C-]#CCC(N)[SiH3] | 73.3
NC(N)C(=O)[N]CS: NC(N)C(=O)[N-]CS | 77.5
[O]B(O)n1ncnn1: [O-]B(O)n1ncnn1 | 95.5